Proton affinities of Cc1ccc(C=CB(O)O)cc1 (computed, isolated molecules, 298.15 K, from a machine-learned potential, ±0.5 kcal/mol):

{"ion_formed": "Cc1ccc(C=CB(O)[OH2+])cc1", "atom": "O", "proton_affinity_kcal_per_mol": 192.2}